## Computed tautomers (isolated molecules, 298.15 K, from a machine-learned potential, ±2 kJ/mol)

tautomer A: tautomer B, ΔH (A to B) (kJ/mol), ΔG (A to B) (kJ/mol)
- CCc1cccnc1C(N)=O: CCc1cccnc1C(=N)O, 47, 49
- CN(C=CCC(=O)O)C[SiH3]: CN(C=CC=C(O)O)C[SiH3], 65, 70
- CSCNC(=O)C(CNC(C)=O)C(C)C: CSCN=C(O)C(CNC(C)=O)C(C)C, 60, 58
- CSCNC(=O)C(CNC(C)=O)C(C)C: CSCNC(O)=C(CNC(C)=O)C(C)C, 98, 100
- CSCNC(=O)C(CNC(C)=O)C(C)C: C=C(O)NCC(=C(O)NCSC)C(C)C, 216, 220
- CSCNC(=O)C(CNC(C)=O)C(C)C: CSCN=C(O)C(CN=C(C)O)C(C)C, 118, 123
- COCOC(=O)CC(=O)O: COCOC(=O)C=C(O)O, 30, 35
- COCOC(=O)CC(=O)O: COCOC(O)=CC(=O)O, 32, 36